Calculated positions (Å), a relaxed molecule. Atoms in the order of the SMILES, hydrogens last

N#CCC(=O)O/N=C/F

atom x y z
N1 0.872 2.532 1.349
C2 -0.067 1.980 0.964
C3 -1.262 1.297 0.476
C4 -0.997 0.067 -0.377
O5 -1.772 -0.373 -1.162
O6 0.220 -0.448 -0.065
N7 0.476 -1.654 -0.759
C8 1.691 -1.939 -0.559
F9 2.153 -3.048 -1.094
H10 -1.867 1.979 -0.115
H11 -1.861 0.976 1.327
H12 2.410 -1.368 0.013

Double bonds: C4=O5, N7=C8
Triple bond: N1#C2

Angles: N1–C2–C3 179°, C2–C3–C4 115°, C3–C4–O5 124°, C3–C4–O6 110°, O5–C4–O6 127°, C4–O6–N7 112°, O6–N7–C8 107°, N7–C8–F9 118°

N7=C8 E: O6 and F9 on opposite sides